Bond dissociation enthalpies, computed (isolated molecules, 298.15 K, ±2 kJ/mol)

**CCCN(C)C(=O)CCO**

{"bond": "C-C", "radicals_formed": "[CH2]C + [CH2]N(C)C(=O)CCO", "bond_dissociation_enthalpy_kj_per_mol": 339.5}
{"bond": "C-C", "radicals_formed": "[CH2]C(=O)N(C)CCC + [CH2]O", "bond_dissociation_enthalpy_kj_per_mol": 363.4}
{"bond": "C-C", "radicals_formed": "CCCN(C)[C]=O + [CH2]CO", "bond_dissociation_enthalpy_kj_per_mol": 370.7}
{"bond": "C-N", "radicals_formed": "CCC[N]C(=O)CCO + [CH3]", "bond_dissociation_enthalpy_kj_per_mol": 376.6}
{"bond": "C-C", "radicals_formed": "[CH3] + [CH2]CN(C)C(=O)CCO", "bond_dissociation_enthalpy_kj_per_mol": 377.8}
{"bond": "C-N", "radicals_formed": "[CH2]CC + C[N]C(=O)CCO", "bond_dissociation_enthalpy_kj_per_mol": 379.6}
{"bond": "C-N", "radicals_formed": "CCC[N]C + O=[C]CCO", "bond_dissociation_enthalpy_kj_per_mol": 386.9}
{"bond": "C-H", "radicals_formed": "CC[CH]N(C)C(=O)CCO + [H]", "bond_dissociation_enthalpy_kj_per_mol": 389.2}
{"bond": "C-H", "radicals_formed": "[CH2]N(CCC)C(=O)CCO + [H]", "bond_dissociation_enthalpy_kj_per_mol": 390.1}
{"bond": "C-H", "radicals_formed": "CCCN(C)C(=O)C[CH]O + [H]", "bond_dissociation_enthalpy_kj_per_mol": 394.8}
{"bond": "C-H", "radicals_formed": "CCCN(C)C(=O)[CH]CO + [H]", "bond_dissociation_enthalpy_kj_per_mol": 404.1}
{"bond": "C-O", "radicals_formed": "[CH2]CC(=O)N(C)CCC + [OH]", "bond_dissociation_enthalpy_kj_per_mol": 408.2}
{"bond": "C-H", "radicals_formed": "C[CH]CN(C)C(=O)CCO + [H]", "bond_dissociation_enthalpy_kj_per_mol": 412.4}
{"bond": "C-H", "radicals_formed": "[CH2]CCN(C)C(=O)CCO + [H]", "bond_dissociation_enthalpy_kj_per_mol": 422.6}
{"bond": "O-H", "radicals_formed": "CCCN(C)C(=O)CC[O] + [H]", "bond_dissociation_enthalpy_kj_per_mol": 451.5}

**CCCN(C)C(=O)CN**

{"bond": "C-C", "radicals_formed": "CCCN(C)[C]=O + [CH2]N", "bond_dissociation_enthalpy_kj_per_mol": 328.0}
{"bond": "C-C", "radicals_formed": "[CH2]C + [CH2]N(C)C(=O)CN", "bond_dissociation_enthalpy_kj_per_mol": 338.9}
{"bond": "C-H", "radicals_formed": "CCCN(C)C(=O)[CH]N + [H]", "bond_dissociation_enthalpy_kj_per_mol": 339.6}
{"bond": "C-N", "radicals_formed": "[CH2]C(=O)N(C)CCC + [NH2]", "bond_dissociation_enthalpy_kj_per_mol": 347.6}
{"bond": "C-N", "radicals_formed": "CCC[N]C(=O)CN + [CH3]", "bond_dissociation_enthalpy_kj_per_mol": 368.2}
{"bond": "C-N", "radicals_formed": "[CH2]CC + C[N]C(=O)CN", "bond_dissociation_enthalpy_kj_per_mol": 374.8}
{"bond": "C-N", "radicals_formed": "CCC[N]C + NC[C]=O", "bond_dissociation_enthalpy_kj_per_mol": 376.0}
{"bond": "C-C", "radicals_formed": "[CH3] + [CH2]CN(C)C(=O)CN", "bond_dissociation_enthalpy_kj_per_mol": 378.3}
{"bond": "C-H", "radicals_formed": "[CH2]N(CCC)C(=O)CN + [H]", "bond_dissociation_enthalpy_kj_per_mol": 383.6}
{"bond": "C-H", "radicals_formed": "CC[CH]N(C)C(=O)CN + [H]", "bond_dissociation_enthalpy_kj_per_mol": 400.1}
{"bond": "C-H", "radicals_formed": "C[CH]CN(C)C(=O)CN + [H]", "bond_dissociation_enthalpy_kj_per_mol": 413.0}
{"bond": "N-H", "radicals_formed": "CCCN(C)C(=O)C[NH] + [H]", "bond_dissociation_enthalpy_kj_per_mol": 416.6}
{"bond": "C-H", "radicals_formed": "[CH2]CCN(C)C(=O)CN + [H]", "bond_dissociation_enthalpy_kj_per_mol": 424.5}

**CCCN(C)C(=O)COC**

{"bond": "C-C", "radicals_formed": "CCCN(C)[C]=O + [CH2]OC", "bond_dissociation_enthalpy_kj_per_mol": 335.4}
{"bond": "C-O", "radicals_formed": "[CH2]C(=O)N(C)CCC + C[O]", "bond_dissociation_enthalpy_kj_per_mol": 337.9}
{"bond": "C-C", "radicals_formed": "[CH2]C + [CH2]N(C)C(=O)COC", "bond_dissociation_enthalpy_kj_per_mol": 342.7}
{"bond": "C-O", "radicals_formed": "CCCN(C)C(=O)C[O] + [CH3]", "bond_dissociation_enthalpy_kj_per_mol": 350.3}
{"bond": "C-N", "radicals_formed": "CCC[N]C(=O)COC + [CH3]", "bond_dissociation_enthalpy_kj_per_mol": 372.1}
{"bond": "C-H", "radicals_formed": "CCCN(C)C(=O)[CH]OC + [H]", "bond_dissociation_enthalpy_kj_per_mol": 376.4}
{"bond": "C-N", "radicals_formed": "CCC[N]C + COC[C]=O", "bond_dissociation_enthalpy_kj_per_mol": 377.6}
{"bond": "C-C", "radicals_formed": "[CH3] + [CH2]CN(C)C(=O)COC", "bond_dissociation_enthalpy_kj_per_mol": 378.0}
{"bond": "C-N", "radicals_formed": "[CH2]CC + C[N]C(=O)COC", "bond_dissociation_enthalpy_kj_per_mol": 378.1}
{"bond": "C-H", "radicals_formed": "[CH2]N(CCC)C(=O)COC + [H]", "bond_dissociation_enthalpy_kj_per_mol": 387.0}
{"bond": "C-H", "radicals_formed": "CC[CH]N(C)C(=O)COC + [H]", "bond_dissociation_enthalpy_kj_per_mol": 392.7}
{"bond": "C-H", "radicals_formed": "[CH2]OCC(=O)N(C)CCC + [H]", "bond_dissociation_enthalpy_kj_per_mol": 404.6}
{"bond": "C-H", "radicals_formed": "C[CH]CN(C)C(=O)COC + [H]", "bond_dissociation_enthalpy_kj_per_mol": 413.3}
{"bond": "C-H", "radicals_formed": "[CH2]CCN(C)C(=O)COC + [H]", "bond_dissociation_enthalpy_kj_per_mol": 425.1}

**CCCN(C)C(=O)CS**

{"bond": "C-S", "radicals_formed": "[CH2]C(=O)N(C)CCC + [SH]", "bond_dissociation_enthalpy_kj_per_mol": 296.3}
{"bond": "C-C", "radicals_formed": "CCCN(C)[C]=O + [CH2]S", "bond_dissociation_enthalpy_kj_per_mol": 326.9}
{"bond": "C-C", "radicals_formed": "[CH2]C + [CH2]N(C)C(=O)CS", "bond_dissociation_enthalpy_kj_per_mol": 341.5}
{"bond": "C-H", "radicals_formed": "CCCN(C)C(=O)[CH]S + [H]", "bond_dissociation_enthalpy_kj_per_mol": 354.0}
{"bond": "S-H", "radicals_formed": "CCCN(C)C(=O)C[S] + [H]", "bond_dissociation_enthalpy_kj_per_mol": 365.4}
{"bond": "C-N", "radicals_formed": "CCC[N]C(=O)CS + [CH3]", "bond_dissociation_enthalpy_kj_per_mol": 369.5}
{"bond": "C-N", "radicals_formed": "[CH2]CC + C[N]C(=O)CS", "bond_dissociation_enthalpy_kj_per_mol": 375.7}
{"bond": "C-C", "radicals_formed": "[CH3] + [CH2]CN(C)C(=O)CS", "bond_dissociation_enthalpy_kj_per_mol": 376.9}
{"bond": "C-N", "radicals_formed": "CCC[N]C + O=[C]CS", "bond_dissociation_enthalpy_kj_per_mol": 379.2}
{"bond": "C-H", "radicals_formed": "[CH2]N(CCC)C(=O)CS + [H]", "bond_dissociation_enthalpy_kj_per_mol": 385.6}
{"bond": "C-H", "radicals_formed": "CC[CH]N(C)C(=O)CS + [H]", "bond_dissociation_enthalpy_kj_per_mol": 391.5}
{"bond": "C-H", "radicals_formed": "C[CH]CN(C)C(=O)CS + [H]", "bond_dissociation_enthalpy_kj_per_mol": 411.8}
{"bond": "C-H", "radicals_formed": "[CH2]CCN(C)C(=O)CS + [H]", "bond_dissociation_enthalpy_kj_per_mol": 425.2}